Bond dissociation enthalpies (calculated, gas phase, 298.15 K, machine-learned potential, ±0.5 kcal/mol)

CP(CC(F)F)c1nc(C(=O)Oc2nnns2)no1:

bond: radicals formed | bond dissociation enthalpy (kcal/mol)
- C-P: C[P]c1nc(C(=O)Oc2nnns2)no1 + [CH2]C(F)F | 72.3
- C-P: methyl radical, [CH3] + O=C(Oc1nnns1)c1noc([P]CC(F)F)n1 | 73.3
- C-O: CP(CC(F)F)c1nc([C]=O)no1 + [O]c1nnns1 | 76.6
- C-C: [CH2]P(C)c1nc(C(=O)Oc2nnns2)no1 + F[CH]F | 90.4
- C-P: C[P]CC(F)F + O=C(Oc1nnns1)c1n[c]on1 | 96.3
- C-H: CP([CH]C(F)F)c1nc(C(=O)Oc2nnns2)no1 + hydrogen atom, [H] | 98.6
- C-H: [CH2]P(CC(F)F)c1nc(C(=O)Oc2nnns2)no1 + hydrogen atom, [H] | 99.3
- C-H: CP(C[C](F)F)c1nc(C(=O)Oc2nnns2)no1 + hydrogen atom, [H] | 100.8
- C-O: CP(CC(F)F)c1nc(C([O])=O)no1 + [c]1nnns1 | 102.1
- C-C: CP(CC(F)F)c1n[c]no1 + O=[C]Oc1nnns1 | 109.2
- C-F: CP(C[CH]F)c1nc(C(=O)Oc2nnns2)no1 + fluorine atom, [F] | 118.3

CCNC(=O)C(C)N(C)C:

- C-N: C[CH]C(=O)NCC + C[N]C | 74.4
- C-N: CCNC(=O)C(C)[N]C + methyl radical, [CH3] | 77.3
- C-C: CCNC(=O)[CH]N(C)C + methyl radical, [CH3] | 78.9
- C-C: CCN[C]=O + C[CH]N(C)C | 81.3
- C-C: methyl radical, [CH3] + [CH2]NC(=O)C(C)N(C)C | 83.1
- C-H: CCNC(=O)[C](C)N(C)C + hydrogen atom, [H] | 88.7
- C-H: C[CH]NC(=O)C(C)N(C)C + hydrogen atom, [H] | 92.5
- C-H: [CH2]N(C)C(C)C(=O)NCC + hydrogen atom, [H] | 92.8
- C-N: CC[NH] + CC([C]=O)N(C)C | 97.7
- C-N: ethyl radical, [CH2]C + CC(C([NH])=O)N(C)C | 98.6
- C-H: [CH2]C(C(=O)NCC)N(C)C + hydrogen atom, [H] | 101.9
- C-H: [CH2]CNC(=O)C(C)N(C)C + hydrogen atom, [H] | 102.2
- N-H: CC[N]C(=O)C(C)N(C)C + hydrogen atom, [H] | 110.6

CCc1cnccc1C(C)=O:

- C-C: methyl radical, [CH3] + [CH2]c1cnccc1C(C)=O | 77.2
- C-C: CCc1cnccc1[C]=O + methyl radical, [CH3] | 83.8
- C-H: C[CH]c1cnccc1C(C)=O + hydrogen atom, [H] | 87.9
- C-C: CCc1[c]ccnc1 + acetyl radical, C[C]=O | 93.9
- C-H: [CH2]C(=O)c1ccncc1CC + hydrogen atom, [H] | 95.7
- C-C: ethyl radical, [CH2]C + CC(=O)c1[c]cncc1 | 100.4
- C-H: [CH2]Cc1cnccc1C(C)=O + hydrogen atom, [H] | 101.9
- C-H: CCc1[c]nccc1C(C)=O + hydrogen atom, [H] | 107.2
- C-H: CCc1cn[c]cc1C(C)=O + hydrogen atom, [H] | 107.9
- C-H: CCc1cnc[c]c1C(C)=O + hydrogen atom, [H] | 111.6